Interaction energies (calculated, gas phase, molecules kept rigid in the shapes that they have in contact, zero with the same shapes far apart, from a machine-learned potential, ±0.004 eV)

C[NH3+] and O=c1cc[nH]c(=O)[nH]1, H···O:

distance (Å): interaction energy (eV)
1.19: -0.631
1.39: -1.153
1.59: -1.263
1.79: -1.204
1.99: -1.087
2.29: -0.897
2.59: -0.734
3.09: -0.538
3.59: -0.409
4.59: -0.258
5.59: -0.177
7.59: -0.098

C=CCCO and Br, O···Br:

2.86: -0.096
3.06: -0.231
3.26: -0.260
3.46: -0.244
3.66: -0.212
3.96: -0.159
4.26: -0.116
4.76: -0.069
5.26: -0.042
6.26: -0.018
7.26: -0.009
9.26: -0.003

O=c1cccc[nH]1 and CCCC, C···C:

3.11: -0.069
3.31: -0.134
3.51: -0.149
3.71: -0.141
3.91: -0.123
4.21: -0.094
4.51: -0.070
5.01: -0.041
5.51: -0.024
6.51: -0.010
7.51: -0.005
9.51: -0.001

CCC1C=C1 and C#C, C···C:

3.19: -0.027
3.39: -0.070
3.59: -0.080
3.79: -0.075
3.99: -0.065
4.29: -0.048
4.59: -0.035
5.09: -0.020
5.59: -0.012
6.59: -0.005
7.59: -0.002
9.59: -0.001

COC=O and c1ccc2[nH]ccc2c1, O···H:

1.62: -0.145
1.82: -0.294
2.02: -0.327
2.22: -0.310
2.42: -0.274
2.72: -0.216
3.02: -0.165
3.52: -0.106
4.02: -0.069
5.02: -0.033
6.02: -0.017
8.02: -0.007

C=C(C)[P@@H]C and C, C···C:

3.45: -0.033
3.65: -0.056
3.85: -0.061
4.05: -0.058
4.25: -0.051
4.55: -0.040
4.85: -0.030
5.35: -0.018
5.85: -0.011
6.85: -0.004
7.85: -0.002
9.85: 0.000